## Geometry, computed (isolated molecules, Å, at the energy minimum)

32
C15H15NO
C 1.488 -1.137 4.938
N 2.027 -1.509 5.894
H 0.673 1.748 -0.428
C -0.436 -0.083 3.851
H 1.192 -2.326 -3.286
C -0.461 0.252 1.455
H -0.274 -2.466 -2.294
C -0.916 0.230 -2.228
C 0.376 -0.451 -2.636
H 2.456 -0.377 -2.910
H 1.688 1.188 -2.316
C -1.132 0.760 0.212
C -0.403 1.891 -0.523
H -0.398 -1.938 -3.960
C 0.824 -0.671 3.755
H -0.910 0.014 4.816
H -0.645 2.869 -0.112
C -0.843 1.737 -1.986
H 1.277 -0.461 0.407
H -2.048 0.825 2.777
O -1.736 -1.436 -0.639
H 2.414 -1.271 2.442
C 1.565 0.156 -2.610
H -1.840 2.165 -2.110
H -1.686 -0.049 -2.949
C 1.441 -0.807 2.509
C -1.322 -0.327 -0.857
C 0.225 -1.880 -3.066
C 0.799 -0.348 1.372
C -1.069 0.371 2.702
H -0.181 2.244 -2.684
H -2.145 1.087 0.464

Structure: C=C(C)[C@@H]1CC[C@H](c2ccc(C#N)cc2)C1=O